Heart of single atoms of Al and O, Al12O8, calculated

Start (Å):
O -0.01 1.77 0.06
Al 0.76 3.38 -0.00
O 2.12 4.07 -0.02
O 3.92 4.06 -0.08
O 5.17 2.89 0.04
Al 5.63 1.38 -0.09
Al 5.17 -0.37 -0.10
O 3.98 -1.55 0.06
Al 2.81 -2.74 0.01
Al 1.45 -3.89 -0.01
O 0.30 -5.27 -0.00
O -1.42 -3.97 0.02
Al -2.78 -2.84 -0.02
Al -4.08 -1.48 0.01
Al -5.17 -0.27 0.07
O -5.58 1.34 0.01
Al -5.18 2.99 -0.08
Al -3.90 4.09 0.01
Al -2.11 4.12 0.02
Al -0.74 3.41 0.07

Relaxed: Al7O4, Al4O3 and AlO
Energy released: 62.6 eV, ±2%

Relaxed positions (Å):
O (-0.89, 4.68, -0.74); Al (-0.53, 6.34, -1.13); O (1.00, 7.07, -0.40); O (1.18, 6.75, -1.72); O (8.71, -6.52, 1.09); Al (7.12, -6.29, 0.92); Al (4.50, -6.56, 0.62); O (3.59, -5.16, 0.53); Al (2.56, -3.85, 0.34); Al (1.06, -2.06, -0.01); O (1.48, -3.44, -0.94); O (0.03, -0.76, -0.19); Al (-1.06, 0.53, -0.19); Al (-1.45, 2.99, -0.53); Al (-3.28, 1.24, 0.86); O (-4.59, 1.16, 1.97); Al (-5.65, 2.45, 1.62); Al (-6.64, 4.06, -0.31); Al (-4.07, 3.20, -0.74); Al (-2.73, 5.28, -1.09)

Heated to 2200 K, 1.5 ps at each temperature: Al6O4, Al4O3 and Al2O

Heart of single atoms of C and F, C10F10

Start (Å):
F -0.04 1.36 -0.01
C 0.68 2.69 0.04
F 1.85 3.35 -0.05
C 3.23 3.23 0.01
F 4.12 2.39 -0.04
C 4.51 0.99 -0.04
F 4.11 -0.14 0.06
C 3.29 -1.30 0.12
F 2.21 -2.27 -0.01
C 1.32 -3.18 -0.03
F 0.42 -4.18 -0.06
C -1.24 -3.30 0.00
F -2.16 -2.29 -0.01
C -3.17 -1.29 0.05
F -4.10 -0.22 0.04
C -4.52 1.05 0.04
F -4.25 2.33 0.04
C -3.09 3.27 0.02
F -1.83 3.32 0.03
C -0.65 2.70 0.00

Relaxed: C2F3, C2F2, CF2 (difluorocarbene), 3 CF and 2 C
Energy released: 4701 kJ/mol, ±2%

Relaxed positions (Å):
F (-0.96, 1.64, 0.93); C (0.69, 3.44, 0.60); F (1.51, 4.41, 0.41); C (4.67, 5.10, 0.58); F (4.41, 3.95, 0.11); C (4.39, 0.76, 0.37); F (4.59, -0.50, 0.41); C (2.37, -2.52, 0.89); F (0.12, -3.87, 0.62); C (0.13, -4.50, -0.54); F (-0.02, -5.79, -0.40); C (0.29, -3.90, -1.71); F (0.45, -2.63, -1.95); C (-1.47, -1.06, -1.12); F (-3.51, 0.76, -0.40); C (-4.78, 0.51, -0.25); F (-5.32, 1.67, -0.04); C (-3.71, 4.67, 0.17); F (-3.05, 3.77, 0.77); C (-0.12, 2.59, 0.75)

Heated to 2200 K, 1.5 ps at each temperature: C4F3, C2F3, CF2, 2 CF and C

Ladder of single atoms of Cl and Na, Na9Cl7

Start (Å):
Na (-0.09, 2.72, -0.01); Cl (0.03, 5.23, -0.04); Na (-0.07, 7.95, -0.01); Na (0.02, 10.55, 0.02); Na (-0.01, 13.13, -0.05); Na (0.05, 15.92, 0.02); Cl (5.56, 0.06, -0.01); Cl (5.47, 2.55, -0.07); Na (5.61, 5.23, -0.01); Na (5.61, 7.93, 0.07); Cl (5.51, 10.53, 0.07); Cl (5.53, 13.15, -0.02); Na (5.44, 15.85, 0.02); Cl (2.80, 3.01, -0.10); Na (2.88, 8.36, -0.05); Cl (2.75, 13.40, -0.00)

Relaxed: Na9Cl7
Energy released: 1925 kJ/mol, ±2%

Tree of single atoms of Al, Cl and H, Al4H3Cl5

Start (Å):
Cl 0.02 -0.01 0.05
Al -0.04 1.71 0.05
Al -0.04 3.65 -0.02
Cl 0.01 5.45 0.07
Al -0.01 7.21 -0.06
H 0.11 8.98 0.01
H -3.91 3.88 0.09
Cl -1.99 3.13 0.03
Al 1.92 3.27 0.10
Cl 3.97 3.84 -0.04
Cl -2.63 7.06 -0.08
H 2.46 7.03 0.11

Relaxed: Al2H2Cl2, 2 AlCl and HCl
Energy released: 1735 kJ/mol, ±2%

Relaxed positions (Å):
Cl 0.60 -0.20 -0.64
Al 0.54 1.60 0.47
Al -0.05 3.88 -0.62
Cl 0.20 5.18 1.43
Al -0.26 6.74 -0.11
H 0.95 7.66 -0.44
H -3.09 5.44 0.05
Cl -3.06 4.17 -0.17
Al 2.51 3.36 0.20
Cl 4.18 4.30 1.04
Cl -2.17 7.57 0.31
H -0.49 5.50 -1.23

Heated to 2200 K, 1.5 ps at each temperature: AlH2Cl, 3 AlCl and HCl (hydrogen chloride)

Wheel of single atoms of Cl and Na, Na21Cl5

Start (Å):
Na 7.14 2.46 0.00
Na 5.82 4.90 -0.08
Na 3.83 6.74 -0.14
Na 1.40 7.46 -0.05
Na -1.35 7.54 0.14
Na -3.90 6.73 -0.07
Na -5.89 4.84 -0.00
Na -7.08 2.65 -0.00
Na -7.80 -0.03 -0.04
Na -7.28 -2.54 -0.15
Na -5.72 -4.83 -0.03
Na -3.88 -6.85 0.07
Na -1.35 -7.43 -0.06
Na 1.34 -7.50 -0.07
Na 3.84 -6.88 -0.00
Na 5.75 -4.89 0.08
Na 7.20 -2.63 0.05
Cl -5.23 0.08 -0.06
Cl -2.67 -0.00 0.05
Cl -0.03 -0.07 0.06
Cl 2.62 0.01 0.11
Cl 5.14 -0.05 -0.04
Na 0.06 -5.23 -0.03
Na -0.05 -2.66 0.02
Na -0.05 2.56 -0.07
Na -0.04 5.13 0.06

Relaxed: Na21Cl5
Energy released: 22.1 eV, ±2%

Heated to 2200 K, 1.5 ps at each temperature: Na11Cl4, 2 Na2, NaCl and 5 Na

Wheel of single atoms of O and P, P12O14

Start (Å):
O 4.83 -0.06 -0.10
O 3.69 2.98 -0.00
P 2.44 4.21 0.02
O 0.76 4.83 0.05
P -0.91 4.73 -0.09
O -2.42 4.27 -0.07
P -3.66 3.02 0.06
O -4.39 1.69 -0.04
P -4.96 -0.09 -0.05
O -4.65 -1.61 0.00
P -3.66 -2.99 -0.00
O -2.43 -4.21 0.06
P -0.90 -4.76 0.05
O 0.78 -4.62 -0.08
P 2.46 -4.25 -0.01
O 3.68 -3.08 0.05
P 4.41 -1.54 0.07
O -3.33 0.06 0.02
P -1.55 0.10 0.01
O -0.01 -0.02 0.12
P 1.47 0.12 -0.05
O 3.20 0.00 -0.07
P -0.05 -3.30 -0.05
O 0.07 -1.56 -0.01
P 0.01 1.66 0.01
O 0.03 3.23 -0.02

Relaxed: P12O14
Energy released: 4290 kJ/mol, ±2%

Heated to 2200 K, 1.5 ps at each temperature: P10O11 and P2O3